One bond to hydrogen stretched or pressed: computed positions (Å) and forces (eV/Å, ±0.009); atoms in the order of the SMILES, hydrogens last

| molecule | bond | relaxed length (Å) | length (Å) | force on H, away from its neighbour (eV/Å) | energy above the relaxed shape (eV) |
| --- | --- | --- | --- | --- | --- |
| N[C@@H](C=O)C(=O)NCC(F)F | N7–H16 | 1.008 | 1.210 | -4.868 | 0.606 |
| CC(=O)C[C@@H]1CC[C@@H]1[SiH3] | C7–H18 | 1.090 | 1.200 | -2.615 | 0.161 |
| Cc1ccc(NC(=S)NC(N)=O)cc1 | C1–H15 | 1.089 | 1.197 | -2.641 | 0.158 |
| C[S@@](=O)[C@H]1CC[C@@H]1C(N)=O | C6–H17 | 1.086 | 0.955 | 6.473 | 0.370 |
| C#CCCC(=S)OC(C)=O | C4–H15 | 1.085 | 1.194 | -2.713 | 0.164 |
| N#CC/C(CF)=N/O | C5–H11 | 1.090 | 1.003 | 3.686 | 0.147 |

## N[C@@H](C=O)C(=O)NCC(F)F

atom x y z Fx Fy Fz
N1 -1.952 0.850 -0.858 -0.042 0.052 0.042
C2 -1.264 -0.386 -1.152 0.040 -0.025 -0.025
C3 -0.908 -0.478 -2.627 0.001 -0.024 0.053
O4 -1.312 0.319 -3.435 -0.017 0.046 -0.036
C5 0.043 -0.574 -0.377 -0.137 0.408 0.145
O6 0.665 -1.621 -0.448 0.066 -0.126 -0.027
N7 0.432 0.500 0.333 -2.752 3.555 0.130
C8 1.640 0.473 1.116 -0.065 0.021 0.036
C9 1.418 -0.211 2.445 -0.006 -0.030 -0.031
F10 0.512 0.491 3.177 -0.012 0.016 0.019
F11 2.583 -0.214 3.139 0.018 0.003 0.014
H12 -2.199 1.302 -1.732 -0.002 0.011 -0.021
H13 -2.798 0.690 -0.333 0.000 -0.001 -0.005
H14 -1.850 -1.284 -0.931 -0.010 0.017 0.010
H15 -0.251 -1.314 -2.899 0.004 -0.003 -0.003
H16 -0.337 1.434 0.355 2.872 -3.935 -0.287
H17 2.408 -0.076 0.576 0.024 -0.022 -0.022
H18 1.980 1.488 1.304 0.014 0.012 0.005
H19 1.062 -1.235 2.350 0.005 0.023 -0.002

## CC(=O)C[C@@H]1CC[C@@H]1[SiH3]

atom x y z Fx Fy Fz
C1 -2.694 -1.153 -1.457 0.012 -0.010 0.013
C2 -1.406 -0.372 -1.445 0.001 -0.043 0.026
O3 -1.295 0.693 -2.010 -0.001 0.040 -0.020
C4 -0.251 -0.988 -0.682 0.001 0.010 0.011
C5 0.919 -0.047 -0.518 0.046 0.018 -0.009
C6 2.109 -0.487 0.362 -0.008 -0.026 0.085
C7 2.238 0.970 0.852 0.409 0.296 2.294
C8 0.776 1.220 0.375 0.019 0.006 0.053
Si9 -0.461 1.134 1.771 0.008 -0.009 0.038
H10 -2.510 -2.181 -1.768 -0.007 -0.003 0.006
H11 -3.103 -1.188 -0.446 0.008 0.006 -0.015
H12 -3.409 -0.682 -2.124 -0.008 0.007 -0.004
H13 0.052 -1.892 -1.221 0.000 -0.001 -0.004
H14 -0.621 -1.339 0.288 0.000 0.001 -0.003
H15 1.273 0.261 -1.502 -0.009 0.000 0.006
H16 1.778 -1.145 1.166 0.000 0.008 -0.015
H17 2.966 -0.936 -0.134 0.010 0.005 0.003
H18 2.493 1.140 2.012 -0.530 -0.352 -2.537
H19 2.950 1.534 0.252 0.038 0.034 0.097
H20 0.607 2.145 -0.177 0.009 0.009 0.001
H21 -0.356 2.358 2.591 -0.004 -0.004 -0.003
H22 -1.850 1.003 1.279 0.001 0.003 -0.011
H23 -0.181 -0.032 2.642 0.003 0.007 -0.011

## Cc1ccc(NC(=S)NC(N)=O)cc1

atom x y z Fx Fy Fz
C1 -3.535 2.967 0.374 -2.074 -1.006 -0.392
C2 -2.431 1.956 0.248 -0.128 -0.032 -0.025
C3 -2.544 0.867 -0.610 0.031 -0.030 -0.018
C4 -1.522 -0.064 -0.767 -0.017 -0.003 -0.019
C5 -0.343 0.093 -0.043 0.022 -0.003 0.017
N6 0.779 -0.756 -0.106 0.005 -0.006 0.000
C7 0.983 -1.912 -0.745 0.000 0.042 0.026
S8 -0.041 -2.793 -1.704 -0.017 -0.012 -0.011
N9 2.269 -2.439 -0.557 0.043 -0.018 0.000
C10 3.321 -1.929 0.174 -0.019 0.016 0.023
N11 4.444 -2.704 0.137 -0.046 -0.027 -0.029
O12 3.262 -0.900 0.830 0.004 -0.022 -0.021
C13 -0.215 1.179 0.827 -0.021 -0.006 -0.020
C14 -1.245 2.093 0.968 0.012 0.017 0.016
H15 -4.604 2.466 0.175 2.351 1.121 0.438
H16 -3.548 3.413 1.368 -0.082 -0.042 -0.011
H17 -3.408 3.773 -0.349 -0.094 -0.047 -0.015
H18 -3.456 0.731 -1.177 -0.007 0.005 0.009
H19 -1.641 -0.899 -1.437 0.005 0.013 0.010
H20 1.584 -0.451 0.441 -0.008 -0.001 -0.010
H21 2.374 -3.327 -1.019 -0.001 0.005 -0.002
H22 4.585 -3.354 -0.614 0.003 0.009 0.007
H23 5.263 -2.272 0.522 0.032 0.016 0.017
H24 0.698 1.299 1.396 0.012 0.004 0.006
H25 -1.123 2.924 1.651 -0.007 0.005 0.004

## C[S@@](=O)[C@H]1CC[C@@H]1C(N)=O

atom x y z Fx Fy Fz
C1 -1.798 0.943 -2.106 -0.024 0.014 0.006
S2 -1.590 0.879 -0.327 0.032 0.000 -0.016
O3 -2.470 -0.218 0.170 -0.023 -0.014 0.013
C4 0.070 0.210 -0.326 -0.061 0.003 0.003
C5 1.252 1.171 -0.559 0.005 -0.065 -0.032
C6 1.983 0.482 0.620 -3.042 -3.699 -4.005
C7 0.630 -0.087 1.086 -0.003 -0.021 -0.055
C8 0.590 -1.519 1.572 -0.027 0.026 -0.032
N9 -0.648 -2.062 1.595 0.017 -0.059 0.027
O10 1.601 -2.109 1.909 0.017 -0.014 0.017
H11 -1.043 1.608 -2.524 0.007 0.011 -0.007
H12 -2.793 1.333 -2.306 0.014 -0.005 0.001
H13 -1.698 -0.065 -2.502 -0.002 -0.017 -0.002
H14 0.083 -0.675 -0.966 0.001 0.006 -0.002
H15 1.722 1.143 -1.538 -0.010 0.000 -0.002
H16 0.976 2.198 -0.319 0.004 0.018 0.014
H17 2.456 1.042 1.232 3.159 3.830 4.154
H18 2.635 -0.324 0.292 -0.058 -0.059 -0.069
H19 0.152 0.558 1.827 0.008 0.006 0.005
H20 -0.733 -3.022 1.877 0.000 0.024 -0.008
H21 -1.443 -1.569 1.212 -0.015 0.015 -0.011

## C#CCCC(=S)OC(C)=O

atom x y z Fx Fy Fz
C1 -0.626 1.007 2.493 -0.007 0.004 0.005
C2 0.159 0.184 2.094 -0.005 -0.011 0.006
C3 1.113 -0.787 1.563 0.045 0.073 0.016
C4 1.890 -0.230 0.362 1.404 1.860 0.723
C5 0.979 0.221 -0.742 0.061 0.129 0.019
S6 1.031 1.673 -1.469 -0.016 -0.004 -0.025
O7 0.113 -0.753 -1.057 0.014 -0.038 0.021
C8 -0.895 -0.453 -2.020 -0.016 0.007 -0.028
C9 -2.062 0.252 -1.416 0.002 0.011 -0.007
O10 -0.786 -0.887 -3.117 0.003 0.005 0.017
H11 -1.313 1.728 2.862 0.006 -0.003 -0.003
H12 0.579 -1.690 1.268 0.010 0.004 -0.017
H13 1.821 -1.067 2.342 -0.006 -0.001 -0.011
H14 2.535 -1.017 -0.036 0.046 0.070 0.028
H15 2.571 0.695 0.687 -1.546 -2.098 -0.756
H16 -1.731 1.029 -0.734 -0.002 0.003 -0.003
H17 -2.682 0.664 -2.205 0.008 -0.009 0.013
H18 -2.633 -0.482 -0.847 -0.003 -0.004 0.000

## N#CC/C(CF)=N/O

atom x y z Fx Fy Fz
N1 -0.944 -1.405 -2.678 -0.028 -0.008 -0.023
C2 -0.138 -1.035 -1.937 0.031 0.004 0.022
C3 0.866 -0.544 -0.990 0.014 0.009 0.011
C4 0.228 0.244 0.119 0.088 0.037 -0.010
C5 -0.696 -0.436 1.084 3.317 -0.714 0.781
F6 -0.534 -1.804 0.982 0.035 -0.102 0.002
N7 0.503 1.488 0.164 0.005 -0.011 -0.018
O8 -0.170 2.101 1.228 -0.011 -0.017 0.006
H9 1.569 0.101 -1.513 -0.008 0.002 -0.007
H10 1.403 -1.400 -0.585 -0.006 -0.004 -0.001
H11 -1.652 -0.212 0.877 -3.516 0.800 -0.765
H12 -0.472 -0.130 2.104 0.074 -0.005 0.000
H13 0.122 3.013 1.163 0.005 0.007 0.002